**Effects of one substituent (computed, isolated molecules, 298.15 K, from a machine-learned potential, ±2 kJ/mol)**

**Addition of methanol to the carbonyl group with CO**

| substituent | molecule | product | reaction enthalpy (kJ/mol) |
| --- | --- | --- | --- |
| nitro | N#Cc1cccc(C(=O)C[N+](=O)[O-])c1 | COC(O)(C[N+](=O)[O-])c1cccc(C#N)c1 | -60.4 |
| methoxycarbonyl | COC(=O)CC(=O)c1cccc(C#N)c1 | COC(=O)CC(O)(OC)c1cccc(C#N)c1 | -56.6 |
| carboxy | N#Cc1cccc(C(=O)CC(=O)O)c1 | COC(O)(CC(=O)O)c1cccc(C#N)c1 | -56.3 |
| amino | N#Cc1cccc(C(=O)CN)c1 | COC(O)(CN)c1cccc(C#N)c1 | -53.5 |
| mercapto | N#Cc1cccc(C(=O)CS)c1 | COC(O)(CS)c1cccc(C#N)c1 | -52.9 |
| fluoro | N#Cc1cccc(C(=O)CF)c1 | COC(O)(CF)c1cccc(C#N)c1 | -52.5 |
| carbamoyl | N#Cc1cccc(C(=O)CC(N)=O)c1 | COC(O)(CC(N)=O)c1cccc(C#N)c1 | -52.1 |
| chloro | N#Cc1cccc(C(=O)CCl)c1 | COC(O)(CCl)c1cccc(C#N)c1 | -51.1 |
| dimethylamino | CN(C)CC(=O)c1cccc(C#N)c1 | COC(O)(CN(C)C)c1cccc(C#N)c1 | -50.9 |
| aminomethyl | N#Cc1cccc(C(=O)CCN)c1 | COC(O)(CCN)c1cccc(C#N)c1 | -50.0 |
| methoxy | COCC(=O)c1cccc(C#N)c1 | COCC(O)(OC)c1cccc(C#N)c1 | -49.7 |
| cyano | N#CCC(=O)c1cccc(C#N)c1 | COC(O)(CC#N)c1cccc(C#N)c1 | -49.6 |
| acetoxy | CC(=O)OCC(=O)c1cccc(C#N)c1 | COC(O)(COC(C)=O)c1cccc(C#N)c1 | -49.4 |
| bromo | N#Cc1cccc(C(=O)CBr)c1 | COC(O)(CBr)c1cccc(C#N)c1 | -49.0 |
| methylthio | CSCC(=O)c1cccc(C#N)c1 | COC(O)(CSC)c1cccc(C#N)c1 | -46.1 |
| vinyl | C=CCC(=O)c1cccc(C#N)c1 | C=CCC(O)(OC)c1cccc(C#N)c1 | -45.8 |
| ethynyl | C#CCC(=O)c1cccc(C#N)c1 | C#CCC(O)(OC)c1cccc(C#N)c1 | -45.2 |
| hydroxy | N#Cc1cccc(C(=O)CO)c1 | COC(O)(CO)c1cccc(C#N)c1 | -44.8 |
| trifluoromethyl | N#Cc1cccc(C(=O)CC(F)(F)F)c1 | COC(O)(CC(F)(F)F)c1cccc(C#N)c1 | -43.1 |
| phenyl | N#Cc1cccc(C(=O)Cc2ccccc2)c1 | COC(O)(Cc1ccccc1)c1cccc(C#N)c1 | -42.3 |
| methylsulfonyl | CS(=O)(=O)CC(=O)c1cccc(C#N)c1 | COC(O)(CS(C)(=O)=O)c1cccc(C#N)c1 | -41.2 |
| acetamido | CC(=O)NCC(=O)c1cccc(C#N)c1 | COC(O)(CNC(C)=O)c1cccc(C#N)c1 | -39.8 |
| cyclopropyl | N#Cc1cccc(C(=O)CC2CC2)c1 | COC(O)(CC1CC1)c1cccc(C#N)c1 | -36.9 |
| ethyl | CCCC(=O)c1cccc(C#N)c1 | CCCC(O)(OC)c1cccc(C#N)c1 | -34.5 |
| methyl | CCC(=O)c1cccc(C#N)c1 | CCC(O)(OC)c1cccc(C#N)c1 | -34.2 |
| H | CC(=O)c1cccc(C#N)c1 | COC(C)(O)c1cccc(C#N)c1 | -34.0 |
| benzyl | N#Cc1cccc(C(=O)CCc2ccccc2)c1 | COC(O)(CCc1ccccc1)c1cccc(C#N)c1 | -31.4 |
| hydroxymethyl | N#Cc1cccc(C(=O)CCO)c1 | COC(O)(CCO)c1cccc(C#N)c1 | -30.1 |
| isopropyl | CC(C)CC(=O)c1cccc(C#N)c1 | COC(O)(CC(C)C)c1cccc(C#N)c1 | -28.6 |
| tert-butyl | CC(C)(C)CC(=O)c1cccc(C#N)c1 | COC(O)(CC(C)(C)C)c1cccc(C#N)c1 | -25.6 |

**Bond dissociation enthalpy**

| substituent | molecule | product | bond dissociation enthalpy (kJ/mol) |
| --- | --- | --- | --- |
| vinyl | C=CCCCCC=O | C=C[CH]CCCC=O + [H] | 354.5 |
| phenyl | O=CCCCCc1ccccc1 | O=CCCC[CH]c1ccccc1 + [H] | 369.1 |
| ethynyl | C#CCCCCC=O | C#C[CH]CCCC=O + [H] | 374.7 |
| formyl | O=CCCCCC=O | O=C[CH]CCCC=O + [H] | 376.6 |
| amino | NCCCCC=O | N[CH]CCCC=O + [H] | 379.9 |
| acetamido | CC(=O)NCCCCC=O | CC(=O)N[CH]CCCC=O + [H] | 381.7 |
| acetyl | CC(=O)CCCCC=O | CC(=O)[CH]CCCC=O + [H] | 383.6 |
| dimethylamino | CN(C)CCCCC=O | CN(C)[CH]CCCC=O + [H] | 387.4 |
| methylthio | CSCCCCC=O | CS[CH]CCCC=O + [H] | 387.5 |
| hydroxy | O=CCCCCO | O=CCCC[CH]O + [H] | 389.5 |
| cyano | N#CCCCCC=O | N#C[CH]CCCC=O + [H] | 390.8 |
| mercapto | O=CCCCCS | O=CCCC[CH]S + [H] | 392.3 |
| carboxy | O=CCCCCC(=O)O | O=CCCC[CH]C(=O)O + [H] | 393.1 |
| carbamoyl | NC(=O)CCCCC=O | NC(=O)[CH]CCCC=O + [H] | 393.5 |
| methoxycarbonyl | COC(=O)CCCCC=O | COC(=O)[CH]CCCC=O + [H] | 394.2 |
| methoxy | COCCCCC=O | CO[CH]CCCC=O + [H] | 398.7 |
| cyclopropyl | O=CCCCCC1CC1 | O=CCCC[CH]C1CC1 + [H] | 405.3 |
| nitro | O=CCCCC[N+](=O)[O-] | O=CCCC[CH][N+](=O)[O-] + [H] | 407.2 |
| chloro | O=CCCCCCl | O=CCCC[CH]Cl + [H] | 407.3 |
| hydroxymethyl | O=CCCCCCO | O=CCCC[CH]CO + [H] | 408.0 |
| methylsulfonyl | CS(=O)(=O)CCCCC=O | CS(=O)(=O)[CH]CCCC=O + [H] | 410.4 |
| acetoxy | CC(=O)OCCCCC=O | CC(=O)O[CH]CCCC=O + [H] | 410.7 |
| bromo | O=CCCCCBr | O=CCCC[CH]Br + [H] | 412.0 |
| methyl | CCCCCC=O | C[CH]CCCC=O + [H] | 413.1 |
| ethyl | CCCCCCC=O | CC[CH]CCCC=O + [H] | 413.1 |
| aminomethyl | NCCCCCC=O | NC[CH]CCCC=O + [H] | 413.8 |
| benzyl | O=CCCCCCc1ccccc1 | O=CCCC[CH]Cc1ccccc1 + [H] | 414.4 |
| tert-butyl | CC(C)(C)CCCCC=O | CC(C)(C)[CH]CCCC=O + [H] | 414.5 |
| isopropyl | CC(C)CCCCC=O | CC(C)[CH]CCCC=O + [H] | 415.0 |
| fluoro | O=CCCCCF | O=CCCC[CH]F + [H] | 415.8 |
| H | CCCCC=O | [CH2]CCCC=O + [H] | 424.9 |
| trifluoromethyl | O=CCCCCC(F)(F)F | O=CCCC[CH]C(F)(F)F + [H] | 426.9 |

**Deprotonation enthalpy**

| substituent | molecule | product | deprotonation enthalpy (kJ/mol) |
| --- | --- | --- | --- |
| nitro | N#CCNC(=O)OC[N+](=O)[O-] | N#CCNC(=O)O[CH-][N+](=O)[O-] | 1417.4 |
| formyl | N#CCNC(=O)OCC=O | N#CCNC(=O)O[CH-]C=O | 1421.2 |
| acetyl | CC(=O)COC(=O)NCC#N | CC(=O)[CH-]OC(=O)NCC#N | 1437.8 |
| carboxy | N#CCNC(=O)OCC(=O)O | N#CCNC(=O)O[CH-]C(=O)O | 1464.4 |
| methoxycarbonyl | COC(=O)COC(=O)NCC#N | COC(=O)[CH-]OC(=O)NCC#N | 1475.3 |
| methylsulfonyl | CS(=O)(=O)COC(=O)NCC#N | CS(=O)(=O)[CH-]OC(=O)NCC#N | 1503.4 |
| cyano | N#CCNC(=O)OCC#N | N#C[CH-]OC(=O)NCC#N | 1510.2 |
| carbamoyl | N#CCNC(=O)OCC(N)=O | N#CCNC(=O)O[CH-]C(N)=O | 1531.7 |